## Calculated bond lengths and angles (isolated molecules, atoms numbered as in the SMILES, hydrogens last)

### O=C(O)[C@H]1CC[C@]2(/C=C/n3cnc4ccccc43)CCC[C@H]2S1

bond: length (Å)
O1=C2: 1.202
C2-O3: 1.346
C2-C4: 1.511
C4-C5: 1.524
C5-C6: 1.529
C6-C7: 1.530
C7-C8: 1.505
C8=C9: 1.333
C9-N10: 1.403
N10:C11: 1.377
C11:N12: 1.300
N12:C13: 1.389
C13:C14: 1.394
C14:C15: 1.385
C15:C16: 1.404
C16:C17: 1.387
C17:C18: 1.395
C7-C19: 1.532
C19-C20: 1.547
C20-C21: 1.550
C21-C22: 1.523
C22-S23: 1.799
S23-C4: 1.831
C22-C7: 1.542
C18:N10: 1.389
C18:C13: 1.407
O3-H24: 0.966
C4-H25: 1.093
C5-H26: 1.091
C5-H27: 1.089
C6-H28: 1.095
C6-H29: 1.091
C8-H30: 1.080
C9-H31: 1.081
C11-H32: 1.079
C14-H33: 1.080
C15-H34: 1.081
C16-H35: 1.081
C17-H36: 1.079
C19-H37: 1.089
C19-H38: 1.091
C20-H39: 1.088
C20-H40: 1.088
C21-H41: 1.088
C21-H42: 1.090
C22-H43: 1.096

angle: value (degrees)
O1-C2-O3: 123.1
O1-C2-C4: 125.1
O3-C2-C4: 111.8
C2-C4-C5: 110.9
C2-C4-S23: 107.3
C5-C4-S23: 113.5
C4-C5-C6: 113.5
C5-C6-C7: 113.2
C6-C7-C8: 110.3
C6-C7-C19: 114.6
C6-C7-C22: 109.4
C8-C7-C19: 112.9
C8-C7-C22: 110.2
C19-C7-C22: 99.0

### O=C(O)[C@H]1CC[C@@]2(O)CCC[C@H]([N+](=O)[O-])C[C@H]2C1

bond: length (Å)
O1=C2: 1.205
C2-O3: 1.351
C2-C4: 1.510
C4-C5: 1.525
C5-C6: 1.523
C6-C7: 1.529
C7-O8: 1.433
C7-C9: 1.533
C9-C10: 1.528
C10-C11: 1.528
C11-C12: 1.519
C12-N13: 1.520
N13=O14: 1.222
N13-O15: 1.220
C12-C16: 1.527
C16-C17: 1.536
C17-C18: 1.532
C18-C4: 1.535
C17-C7: 1.534
O3-H19: 0.966
C4-H20: 1.093
C5-H21: 1.091
C5-H22: 1.089
C6-H23: 1.091
C6-H24: 1.094
O8-H25: 0.960
C9-H26: 1.094
C9-H27: 1.093
C10-H28: 1.090
C10-H29: 1.091
C11-H30: 1.094
C11-H31: 1.089
C12-H32: 1.090
C16-H33: 1.089
C16-H34: 1.092
C17-H35: 1.093
C18-H36: 1.090
C18-H37: 1.090

angle: value (degrees)
O1-C2-O3: 121.8
O1-C2-C4: 126.6
O3-C2-C4: 111.6
C2-C4-C5: 112.0
C2-C4-C18: 112.7
C5-C4-C18: 110.2
C4-C5-C6: 111.6
C5-C6-C7: 113.4
C6-C7-O8: 110.3
C6-C7-C9: 109.0
C6-C7-C17: 111.5
O8-C7-C9: 109.5
O8-C7-C17: 103.4
C9-C7-C17: 113.0

### O=C(O)[C@H]1CC[C@]2(S)NC[C@@]2(Cc2cnccn2)C1

bond: length (Å)
O1=C2: 1.203
C2-O3: 1.352
C2-C4: 1.510
C4-C5: 1.552
C5-C6: 1.549
C6-C7: 1.508
C7-S8: 1.871
C7-N9: 1.471
N9-C10: 1.499
C10-C11: 1.550
C11-C12: 1.552
C12-C13: 1.499
C13:C14: 1.397
C14:N15: 1.332
N15:C16: 1.333
C16:C17: 1.389
C17:N18: 1.333
C11-C19: 1.511
C19-C4: 1.558
C11-C7: 1.541
N18:C13: 1.339
O3-H20: 0.965
C4-H21: 1.092
C5-H22: 1.086
C5-H23: 1.090
C6-H24: 1.090
C6-H25: 1.091
S8-H26: 1.339
N9-H27: 1.012
C10-H28: 1.090
C10-H29: 1.088
C12-H30: 1.087
C12-H31: 1.089
C14-H32: 1.083
C16-H33: 1.081
C17-H34: 1.082
C19-H35: 1.087
C19-H36: 1.091

angle: value (degrees)
O1-C2-O3: 121.9
O1-C2-C4: 126.6
O3-C2-C4: 111.5
C2-C4-C5: 109.2
C2-C4-C19: 109.8
C5-C4-C19: 117.6
C4-C5-C6: 117.6
C5-C6-C7: 106.5
C6-C7-S8: 108.5
C6-C7-N9: 127.2
C6-C7-C11: 111.5
S8-C7-N9: 109.3
S8-C7-C11: 110.5
N9-C7-C11: 87.9

### O=C(O)[C@H]1CC[C@@]2(S)NC[C@]2(Cc2cnccn2)C1

bond: length (Å)
O1=C2: 1.206
C2-O3: 1.349
C2-C4: 1.515
C4-C5: 1.557
C5-C6: 1.550
C6-C7: 1.507
C7-S8: 1.877
C7-N9: 1.466
N9-C10: 1.501
C10-C11: 1.550
C11-C12: 1.542
C12-C13: 1.505
C13:C14: 1.399
C14:N15: 1.331
N15:C16: 1.335
C16:C17: 1.388
C17:N18: 1.334
C11-C19: 1.512
C19-C4: 1.566
C11-C7: 1.542
N18:C13: 1.336
O3-H20: 0.966
C4-H21: 1.093
C5-H22: 1.087
C5-H23: 1.089
C6-H24: 1.091
C6-H25: 1.089
S8-H26: 1.339
N9-H27: 1.012
C10-H28: 1.091
C10-H29: 1.085
C12-H30: 1.088
C12-H31: 1.091
C14-H32: 1.083
C16-H33: 1.081
C17-H34: 1.082
C19-H35: 1.089
C19-H36: 1.088

angle: value (degrees)
O1-C2-O3: 121.8
O1-C2-C4: 126.7
O3-C2-C4: 111.5
C2-C4-C5: 111.1
C2-C4-C19: 111.0
C5-C4-C19: 117.8
C4-C5-C6: 118.8
C5-C6-C7: 106.7
C6-C7-S8: 108.2
C6-C7-N9: 127.1
C6-C7-C11: 111.9
S8-C7-N9: 109.4
S8-C7-C11: 110.3
N9-C7-C11: 88.0